Bond dissociation enthalpy by substituent, computed (isolated molecules, 298.15 K, machine-learned potential, ±2 kJ/mol)

substituent,molecule,product,bond dissociation enthalpy (kJ/mol)
2-hydroxyethyl,OCCCc1ccccc1,OCCCc1cc[c]cc1 + [H],470.9
2-oxopropyl,CC(=O)CCc1ccccc1,CC(=O)CCc1cc[c]cc1 + [H],471.9
4-aminophenyl,Nc1ccc(Cc2ccccc2)cc1,Nc1ccc(Cc2cc[c]cc2)cc1 + [H],472.1
benzyl,c1ccc(CCc2ccccc2)cc1,[c]1ccc(CCc2ccccc2)cc1 + [H],472.1
cyclobutyl,c1ccc(CC2CCC2)cc1 (benzylcyclobutane),[c]1ccc(CC2CCC2)cc1 + [H],472.1
tert-butyl,CC(C)(C)Cc1ccccc1,CC(C)(C)Cc1cc[c]cc1 + [H],472.1
isopropyl,CC(C)Cc1ccccc1,CC(C)Cc1cc[c]cc1 + [H],472.2
ethyl,CCCc1ccccc1,CCCc1cc[c]cc1 + [H],472.2
2-furyl,c1ccc(Cc2ccco2)cc1 (2-benzylfuran),[c]1ccc(Cc2ccco2)cc1 + [H],472.3
methoxymethyl,COCCc1ccccc1,COCCc1cc[c]cc1 + [H],472.3
methoxycarbonyl,COC(=O)Cc1ccccc1,COC(=O)Cc1cc[c]cc1 + [H],472.4
trifluoromethoxy,FC(F)(F)OCc1ccccc1,FC(F)(F)OCc1cc[c]cc1 + [H],472.6
4-pyridyl,c1ccc(Cc2ccncc2)cc1,[c]1ccc(Cc2ccncc2)cc1 + [H],472.6
fluoromethyl,FCCc1ccccc1,FCCc1cc[c]cc1 + [H],472.7
difluoromethyl,FC(F)Cc1ccccc1,FC(F)Cc1cc[c]cc1 + [H],472.8
chloromethyl,ClCCc1ccccc1,ClCCc1cc[c]cc1 + [H],472.8
trimethylsilyl,C[Si](C)(C)Cc1ccccc1,C[Si](C)(C)Cc1cc[c]cc1 + [H],472.8
formyl,O=CCc1ccccc1,O=CCc1cc[c]cc1 + [H],472.9
silyl,[SiH3]Cc1ccccc1,[SiH3]Cc1cc[c]cc1 + [H],473.0
carbamoyl,NC(=O)Cc1ccccc1,NC(=O)Cc1cc[c]cc1 + [H],473.0

substituent,molecule,product,bond dissociation enthalpy (kJ/mol)
bromo,CCCC(=O)NCBr,CCC[C]=O + [NH]CBr,402.0
nitro,CCCC(=O)NC[N+](=O)[O-],CCC[C]=O + [NH]C[N+](=O)[O-],402.9
H,CCCC(=O)NC,CCC[C]=O + C[NH],403.1
carbamoyl,CCCC(=O)NCC(N)=O,CCC[C]=O + [NH]CC(N)=O,403.8
cyano,CCCC(=O)NCC#N,CCC[C]=O + N#CC[NH],404.1
ethyl,CCCNC(=O)CCC,CCC[NH] + CCC[C]=O,404.2
isopropyl,CCCC(=O)NCC(C)C,CCC[C]=O + CC(C)C[NH],404.3
amino,CCCC(=O)NCN,CCC[C]=O + [NH]CN,404.6
vinyl,C=CCNC(=O)CCC,C=CC[NH] + CCC[C]=O,404.8
dimethylamino,CCCC(=O)NCN(C)C,CCC[C]=O + CN(C)C[NH],405.6
methylthio,CCCC(=O)NCSC,CCC[C]=O + CSC[NH],405.7
aminomethyl,CCCC(=O)NCCN,CCC[C]=O + [NH]CCN,405.9
methoxy,CCCC(=O)NCOC,CCC[C]=O + COC[NH],406.3
hydroxymethyl,CCCC(=O)NCCO,CCC[C]=O + [NH]CCO,406.4
formyl,CCCC(=O)NCC=O,CCC[C]=O + [NH]CC=O,408.5
4-aminophenyl,CCCC(=O)NCc1ccc(N)cc1,CCC[C]=O + [NH]Cc1ccc(N)cc1,408.8
hydroxy,CCCC(=O)NCO,CCC[C]=O + [NH]CO,409.0
benzyl,CCCC(=O)NCCc1ccccc1,CCC[C]=O + [NH]CCc1ccccc1,410.7
acetoxy,CCCC(=O)NCOC(C)=O,CCC[C]=O + CC(=O)OC[NH],413.4
acetamido,CCCC(=O)NCNC(C)=O,CCC[C]=O + CC(=O)NC[NH],416.4